# Conformers, calculated (gas phase, atoms numbered as in the SMILES, hydrogens last, from a machine-learned potential, ±0.1 kcal/mol)

## FC(F)[C@]1(F)[C@H]2C[C@@H]2CC[C@H]1Cl

conformer: shape | ΔE (kcal/mol)
- 1: F1-C2-C4-F5 -63° | 0.00
- 2: F1-C2-C4-F5 61° | 2.47

## FC(F)[C@]1(F)[C@@H](Cl)CC[C@H]2C[C@@H]21

- 1: F1-C2-C4-F5 178° | 0.00
- 2: F1-C2-C4-F5 70° | 0.84
- 3: F1-C2-C4-F5 -57° | 2.81

## COc1ccc(C(=S)CP(C)C)cc1

- 1: C1-O2-C3-C4 -180°; C5-C6-C7-S8 -18°; C6-C7-C9-P10 -86°; C7-C9-P10-C11 48° | 0.00
- 2: C1-O2-C3-C4 -178°; C5-C6-C7-S8 -165°; C6-C7-C9-P10 87°; C7-C9-P10-C11 -40° | 0.00
- 3: C1-O2-C3-C4 0°; C5-C6-C7-S8 -175°; C6-C7-C9-P10 -89°; C7-C9-P10-C11 -76° | 0.00
- 4: C1-O2-C3-C4 1°; C5-C6-C7-S8 -21°; C6-C7-C9-P10 -85°; C7-C9-P10-C11 50° | 0.03
- 5: C1-O2-C3-C4 180°; C5-C6-C7-S8 -177°; C6-C7-C9-P10 -75°; C7-C9-P10-C11 -62° | 0.05

## CC(C)(C)c1ccc(O)nc1

- 1: C1-C2-C5-C6 0°; C7-C8-O9-H23 180° | 0.00
- 2: C1-C2-C5-C6 0°; C7-C8-O9-H23 0° | 4.86

## N[C@]12CCCC[C@H]1C[C@H](F)C[C@H](S)CS2

- 1: H16-N1-C2-C3 -60°; C11-C12-S13-H33 177°; N1 on C2 axial; S15 on C2 equatorial; C8 on C7 axial | 0.00
- 2: H16-N1-C2-C3 170°; C11-C12-S13-H33 178°; N1 on C2 axial; S15 on C2 equatorial; C8 on C7 axial | 3.49
- 3: H16-N1-C2-C3 65°; C11-C12-S13-H33 -62° | 3.55
- 4: H16-N1-C2-C3 170°; C11-C12-S13-H33 53°; N1 on C2 axial; S15 on C2 equatorial; C8 on C7 axial | 3.68
- 5: H16-N1-C2-C3 65°; C11-C12-S13-H33 49° | 3.95

## N[C@]12CCCC[C@H]1C[C@H](F)C[C@@H](S)CS2

- 1: H16-N1-C2-C3 -64°; C11-C12-S13-H33 88°; N1 on C2 axial; S15 on C2 equatorial; C8 on C7 axial | 0.00
- 2: H16-N1-C2-C3 64°; C11-C12-S13-H33 -71°; N1 on C2 axial; S15 on C2 equatorial; C8 on C7 axial | 1.36
- 3: H16-N1-C2-C3 -163°; C11-C12-S13-H33 87°; N1 on C2 axial; S15 on C2 equatorial; C8 on C7 axial | 3.69
- 4: H16-N1-C2-C3 63°; C11-C12-S13-H33 62°; N1 on C2 axial; S15 on C2 equatorial; C8 on C7 axial | 4.48
- 5: H16-N1-C2-C3 66°; C11-C12-S13-H33 -169°; N1 on C2 axial; S15 on C2 equatorial; C8 on C7 axial | 4.50